Relaxed molecules: calculated positions (Å); atoms in no particular order

atom	x (Å)	y (Å)	z (Å)
N1	-1.04	4.22	2.26
H2	0.24	-2.20	-2.64
C3	1.81	-4.93	0.10
H4	0.72	3.71	3.19
C5	-1.90	3.90	1.28
C6	0.20	-0.33	0.19
C7	0.07	-1.36	-1.98
C8	-0.60	2.00	0.58
C9	1.21	-3.82	-0.64
H10	0.96	-4.02	-1.68
H11	-1.14	1.80	-2.07
C12	0.42	-1.44	-0.63
C13	-0.50	-0.20	-2.49
C14	-0.72	0.89	-1.66
H15	-2.76	4.53	1.18
C16	-1.73	2.81	0.43
H17	1.19	1.75	1.75
C18	0.03	3.44	2.40
H19	-0.75	-0.15	-3.53
H20	0.45	-0.40	1.24
C21	-0.37	0.84	-0.31
C22	1.01	-2.65	-0.04
C23	0.29	2.33	1.60
O24	2.03	-6.03	-0.37
H25	2.07	-4.71	1.15
H26	-2.47	2.60	-0.32
H27	1.29	-2.56	1.01

Bonds of each atom but hydrogen, with their lengths:
N1: C5 1.34, C18 1.33
C3: C9 1.46, O24 1.22, H25 1.10
C5: N1 1.34, H15 1.07, C16 1.39
C6: C12 1.40, H20 1.08, C21 1.39
C7: H2 1.08, C12 1.40, C13 1.39
C8: C16 1.40, C21 1.48, C23 1.39
C9: C3 1.46, H10 1.09, C22 1.33
C12: C6 1.40, C7 1.40, C22 1.47
C13: C7 1.39, C14 1.39, H19 1.07
C14: H11 1.08, C13 1.39, C21 1.40
C16: C5 1.39, C8 1.40, H26 1.07
C18: N1 1.33, H4 1.08, C23 1.39
C21: C6 1.39, C8 1.48, C14 1.40
C22: C9 1.33, C12 1.47, H27 1.09
C23: C8 1.39, H17 1.08, C18 1.39
O24: C3 1.22

Double bonds: C3=O24, C9=C22
Aromatic bonds: N1:C5, N1:C18, C5:C16, C6:C12, C6:C21, C7:C12, C7:C13, C8:C16, C8:C23, C13:C14, C14:C21, C18:C23

C9=C22 E: C3 and C12 on opposite sides

SMILES: O=C/C=C/c1cccc(-c2ccncc2)c1

Atoms in the order of the SMILES: O24, C3, C9, C22, C12, C7, C13, C14, C21, C8, C16, C5, N1, C18, C23, C6


atom	x (Å)	y (Å)	z (Å)
O1	3.39	1.34	-0.99
C2	-2.80	-2.85	-0.13
H3	5.39	1.31	-0.71
H4	4.52	0.01	0.15
H5	1.17	0.67	-2.28
H6	-2.28	2.84	0.99
H7	-3.55	-3.54	-0.48
C8	-1.51	-3.27	0.08
H9	-4.12	-1.16	-0.02
O10	2.03	0.59	0.64
C11	2.20	1.05	-0.46
O12	-0.17	1.18	-0.88
C13	-0.83	-1.10	0.79
F14	-1.20	-4.56	-0.15
C15	1.11	1.37	-1.45
C16	4.51	1.06	-0.13
H17	4.45	1.67	0.76
H18	-0.06	-0.43	1.15
H19	0.48	-2.81	0.73
C20	-3.11	-1.51	0.13
H21	1.24	2.38	-1.81
C22	-2.12	-0.62	0.56
H23	-3.50	0.88	1.26
C24	-0.52	2.13	0.02
C25	-2.51	0.77	0.83
C26	-0.52	-2.43	0.55
C27	-1.84	1.92	0.64
O28	0.16	3.10	0.23

Bonds of each atom but hydrogen, with their lengths:
O1: C11 1.33, C16 1.44
C2: H7 1.08, C8 1.37, C20 1.40
C8: C2 1.37, F14 1.35, C26 1.38
O10: C11 1.20
C11: O1 1.33, O10 1.20, C15 1.51
O12: C15 1.41, C24 1.35
C13: H18 1.08, C22 1.40, C26 1.39
F14: C8 1.35
C15: H5 1.09, C11 1.51, O12 1.41, H21 1.08
C16: O1 1.44, H3 1.08, H4 1.09, H17 1.08
C20: C2 1.40, H9 1.08, C22 1.40
C22: C13 1.40, C20 1.40, C25 1.47
C24: O12 1.35, C27 1.47, O28 1.20
C25: C22 1.47, H23 1.08, C27 1.34
C26: C8 1.38, C13 1.39, H19 1.08
C27: H6 1.08, C24 1.47, C25 1.34
O28: C24 1.20

Double bonds: O10=C11, C24=O28, C25=C27
Aromatic bonds: C2:C8, C2:C20, C8:C26, C13:C22, C13:C26, C20:C22

C27=C25 Z: C24 and C22 on the same side

SMILES: COC(=O)COC(=O)/C=C\c1ccc(F)cc1

Atoms in the order of the SMILES: C16, O1, C11, O10, C15, O12, C24, O28, C27, C25, C22, C20, C2, C8, F14, C26, C13


atom	x (Å)	y (Å)	z (Å)
C1	-2.28	0.01	0.34
C2	0.49	2.69	2.96
H3	0.99	0.34	-0.48
C4	-0.83	2.59	3.25
H5	1.81	-1.77	-0.18
C6	0.55	-1.39	-2.53
C7	-1.75	-1.29	-1.62
C8	1.83	-1.74	-2.32
C9	-0.41	-0.90	-1.53
Cl10	3.60	-0.36	-0.78
C11	-2.67	-0.84	-0.69
C12	2.51	-1.79	-1.01
H13	1.63	1.69	1.29
C14	-0.03	-0.02	-0.52
H15	2.42	-2.06	-3.17
H16	-2.06	-1.95	-2.42
H17	-1.45	3.02	4.01
H18	1.22	3.26	3.49
H19	3.16	-2.65	-0.92
C20	-0.51	1.34	1.48
C21	0.70	1.87	1.80
H22	-3.00	0.36	1.07
H23	0.17	-1.49	-3.54
O24	-1.46	1.78	2.36
C25	-0.95	0.43	0.43
H26	-3.70	-1.15	-0.76

Bonds of each atom but hydrogen, with their lengths:
C1: C11 1.39, H22 1.08, C25 1.40
C2: C4 1.36, H18 1.07, C21 1.44
C4: C2 1.36, H17 1.07, O24 1.36
C6: C8 1.34, C9 1.47, H23 1.08
C7: C9 1.40, C11 1.38, H16 1.08
C8: C6 1.34, C12 1.48, H15 1.08
C9: C6 1.47, C7 1.40, C14 1.39
Cl10: C12 1.81
C11: C1 1.39, C7 1.38, H26 1.08
C12: H5 1.09, C8 1.48, Cl10 1.81, H19 1.08
C14: H3 1.08, C9 1.39, C25 1.40
C20: C21 1.36, O24 1.37, C25 1.46
C21: C2 1.44, H13 1.08, C20 1.36
O24: C4 1.36, C20 1.37
C25: C1 1.40, C14 1.40, C20 1.46

Double bond: C6=C8
Aromatic bonds: C1:C11, C1:C25, C2:C4, C2:C21, C4:O24, C7:C9, C7:C11, C9:C14, C14:C25, C20:C21, C20:O24

C8=C6 Z: C12 and C9 on the same side

SMILES: ClC/C=C\c1cccc(-c2ccco2)c1

Atoms in the order of the SMILES: Cl10, C12, C8, C6, C9, C7, C11, C1, C25, C20, C21, C2, C4, O24, C14